**Calculated enthalpies of isomers (gas phase, 298.15 K)**

C7H10O3 (±0.009 eV)

isomer	ΔH relative to the lowest isomer listed (eV)
CC(=O)C/C=C\OC(C)=O	0.000
CC(=O)C/C=C/OC(C)=O	0.016

C5H11O3P (±0.018 eV)

isomer	ΔH relative to the lowest isomer listed (eV)
O=C(O)CC[P@H]CCO	0.000
O=C(O)C[P@H]CCCO	0.039
COC(=O)[P@H]CCCO	0.603
COCC[P@H]C(=O)OC	1.024
CC(=O)OOCP(C)C	2.554

C9H18BN3O3 (±0.011 eV)

isomer	ΔH relative to the lowest isomer listed (eV)
C=C[C@H]1NC[C@@H](N(N)B(O)O)[C@@](C)(C=C)O1	0.000
C=C[C@H]1NC[C@H](N(N)B(O)O)[C@@](C)(C=C)O1	0.221
C=C[C@H]1NC[C@H](N(N)B(O)O)[C@](C)(C=C)O1	0.378
C=C[C@H]1NC[C@@H](N(N)B(O)O)[C@](C)(C=C)O1	0.416